Conformers (computed, gas phase, atoms numbered as in the SMILES, hydrogens last, from a machine-learned potential, ±0.1 kcal/mol)

**CSc1ccc([N+](=O)[O-])c(CO)c1**

conformer: shape | ΔE (kcal/mol)
1: C1-S2-C3-C4 0°; C5-C6-N7-O8 -24°; C6-C10-C11-O12 81°; C10-C11-O12-H21 -72°; hydrogen bond O12-H···O9 2.06 Å | 0.00
2: C1-S2-C3-C4 179°; C5-C6-N7-O8 -2°; C6-C10-C11-O12 -179°; C10-C11-O12-H21 -180° | 0.68
3: C1-S2-C3-C4 -180°; C5-C6-N7-O8 17°; C6-C10-C11-O12 168°; C10-C11-O12-H21 -78° | 1.12

**Cc1cc(CO)ccc1C(=O)O**

1: C3-C4-C5-O6 36°; C4-C5-O6-H19 59°; C8-C9-C10-O11 -176°; C9-C10-O12-H22 -180° | 0.00
2: C3-C4-C5-O6 179°; C4-C5-O6-H19 179°; C8-C9-C10-O11 180°; C9-C10-O12-H22 -180° | 0.58
3: C3-C4-C5-O6 38°; C4-C5-O6-H19 59°; C8-C9-C10-O11 -7°; C9-C10-O12-H22 -180° | 1.10
4: C3-C4-C5-O6 9°; C4-C5-O6-H19 -176°; C8-C9-C10-O11 4°; C9-C10-O12-H22 180° | 1.67
5: C3-C4-C5-O6 -176°; C4-C5-O6-H19 -178°; C8-C9-C10-O11 144°; C9-C10-O12-H22 -7° | 5.69